Calculated geometry (isolated molecules, Å, at the energy minimum)

C#Cc1nnsc1[C@@H](C=C)[C@H](S)OC(F)(F)F, C9H7F3N2OS2:

Rotational constants (GHz): 0.596, 0.254, 0.223

24
C#Cc1nnsc1[C@@H](C=C)[C@H](S)OC(F)(F)F C9H7F3N2OS2
H 0.85 2.56 2.45
F -2.86 -2.86 1.80
H -2.08 1.79 0.71
S 0.05 1.87 -2.11
H 0.53 -0.88 0.31
C 1.94 0.39 -1.49
C 3.53 -1.35 -0.32
C -2.52 -2.25 0.68
C 0.01 0.07 0.14
H 1.24 2.54 0.64
N 1.46 1.91 -3.03
C 0.66 0.68 -1.06
C 0.16 0.88 1.40
F -1.80 -3.10 -0.07
S -2.57 1.08 -0.32
H -1.52 -0.88 -1.04
H -0.27 0.43 2.28
C 2.82 -0.55 -0.87
C 0.78 2.06 1.49
O -1.83 -1.14 1.00
N 2.35 1.10 -2.59
F -3.63 -1.99 -0.02
H 4.17 -2.05 0.15
C -1.45 -0.31 -0.11

C#Cc1nnsc1F, C4HFN2S:

Rotational constants (GHz): 3.418, 1.519, 1.052

9
C#Cc1nnsc1F C4HFN2S
N 0.46 1.91 -1.50
F 0.50 0.72 2.02
C -0.78 -2.35 0.15
H -1.10 -3.35 0.32
C 0.01 0.12 -0.24
S 0.85 2.48 0.05
C -0.42 -1.22 -0.04
N 0.05 0.70 -1.49
C 0.43 0.99 0.74